## Computed proton affinities (isolated molecules, 298.15 K, machine-learned potential, ±1.9 kJ/mol)

### N#Cc1ccsc1

ion formed	atom	proton affinity (kJ/mol)
[NH+]#Cc1ccsc1	N	810.3

### N#Cc1cscc1C#N

ion formed	atom	proton affinity (kJ/mol)
N#Cc1cscc1C#[NH+]	N	783.2